Conformers, computed (isolated molecules, atoms numbered as in the SMILES, hydrogens last, ±0.1 kcal/mol):

C[C@H](CCF)C(F)(F)F

conformer: shape | ΔE (kcal/mol)
- 1: C1-C2-C3-C4 63°; C2-C3-C4-F5 57°; C1-C2-C6-F7 -57° | 0.00
- 2: C1-C2-C3-C4 67°; C2-C3-C4-F5 -74°; C1-C2-C6-F7 62° | 0.82
- 3: C1-C2-C3-C4 -64°; C2-C3-C4-F5 171°; C1-C2-C6-F7 57° | 1.81
- 4: C1-C2-C3-C4 179°; C2-C3-C4-F5 84°; C1-C2-C6-F7 70° | 3.12
- 5: C1-C2-C3-C4 -65°; C2-C3-C4-F5 -80°; C1-C2-C6-F7 -65° | 3.26

C[C@H](CCF)N(C)C

- 1: C1-C2-C3-C4 -179°; C2-C3-C4-F5 -172°; C1-C2-N6-C7 -70° | 0.00
- 2: C1-C2-C3-C4 -70°; C2-C3-C4-F5 178°; C1-C2-N6-C7 -177° | 0.71
- 3: C1-C2-C3-C4 58°; C2-C3-C4-F5 56°; C1-C2-N6-C7 -75° | 0.78
- 4: C1-C2-C3-C4 64°; C2-C3-C4-F5 58°; C1-C2-N6-C7 71° | 1.00
- 5: C1-C2-C3-C4 -176°; C2-C3-C4-F5 89°; C1-C2-N6-C7 -69° | 1.62

C[C@H](CCF)c1ccccc1

- 1: C1-C2-C3-C4 175°; C2-C3-C4-F5 -62°; C1-C2-C6-C7 -123° | 0.00
- 2: C1-C2-C3-C4 62°; C2-C3-C4-F5 59°; C1-C2-C6-C7 -123° | 1.15
- 3: C1-C2-C3-C4 -73°; C2-C3-C4-F5 66°; C1-C2-C6-C7 31° | 1.87
- 4: C1-C2-C3-C4 65°; C2-C3-C4-F5 176°; C1-C2-C6-C7 -118° | 1.95
- 5: C1-C2-C3-C4 -45°; C2-C3-C4-F5 -59°; C1-C2-C6-C7 -151° | 3.82

C[C@H](CCN(C)C)C(=O)OO

- 1: C1-C2-C3-C4 -59°; C2-C3-C4-N5 -59°; C3-C4-N5-C6 -80°; C1-C2-C8-O9 -6°; C2-C8-O10-O11 179°; hydrogen bond O11-H···O9 1.82 Å | 0.00
- 2: C1-C2-C3-C4 61°; C2-C3-C4-N5 51°; C3-C4-N5-C6 -172°; C1-C2-C8-O9 41°; C2-C8-O10-O11 -176°; hydrogen bond O11-H···O9 1.83 Å | 0.27
- 3: C1-C2-C3-C4 158°; C2-C3-C4-N5 59°; C3-C4-N5-C6 -175°; C1-C2-C8-O9 43°; C2-C8-O10-O11 -7°; hydrogen bond O11-H···N5 1.73 Å | 0.75
- 4: C1-C2-C3-C4 180°; C2-C3-C4-N5 -51°; C3-C4-N5-C6 169°; C1-C2-C8-O9 -90°; C2-C8-O10-O11 -177°; hydrogen bond O11-H···O9 1.82 Å | 1.15